**Proton affinities (computed, isolated molecules, 298.15 K, ±0.7 kcal/mol)**

N#Cc1cc2c3c(nc(OCCN)c2s1)CCC3OC(F)(F)F:

ion formed	atom	proton affinity (kcal/mol)
N#Cc1cc2c3c([nH+]c(OCCN)c2s1)CCC3OC(F)(F)F	N	227.7
N#Cc1cc2c3c(nc(OCC[NH3+])c2s1)CCC3OC(F)(F)F	N	225.3
[NH+]#Cc1cc2c3c(nc(OCCN)c2s1)CCC3OC(F)(F)F	N	193.5

OC(C=CCc1ccccc1)Cc1ccccc1:

ion formed	atom	proton affinity (kcal/mol)
[OH2+]C(C=CCc1ccccc1)Cc1ccccc1	O	208.4

CCN=C=N:

ion formed	atom	proton affinity (kcal/mol)
CCN=C=[NH2+]	N	211.3
CC[NH+]=C=N	N	204.5